**Conformers, calculated (isolated molecules, atoms numbered as in the SMILES, hydrogens last, ±0.1 kcal/mol)**

COC(=O)c1cc(OC)c2c3c(cnc2n1)C[C@H](OC)N3:

conformer,shape,energy above the lowest (kcal/mol)
1,C1-O2-C3-O4 0°; O2-C3-C5-C6 -177°; C6-C7-O8-C9 -1°; C17-C18-O19-C20 -57°,0.00
2,C1-O2-C3-O4 0°; O2-C3-C5-C6 -179°; C6-C7-O8-C9 -1°; C17-C18-O19-C20 177°,0.28
3,C1-O2-C3-O4 0°; O2-C3-C5-C6 178°; C6-C7-O8-C9 0°; C17-C18-O19-C20 81°,0.65

COC(=O)c1cc(OC)cc(/C=N\c2cocc2N)c1Cl:

conformer,shape,energy above the lowest (kcal/mol)
1,C1-O2-C3-O4 1°; O2-C3-C5-C6 33°; C6-C7-O8-C9 -177°; C10-C11-C12-N13 -45°; C12-N13-C14-C15 -73°,0.00
2,C1-O2-C3-O4 2°; O2-C3-C5-C6 -138°; C6-C7-O8-C9 -176°; C10-C11-C12-N13 -47°; C12-N13-C14-C15 -73°,0.19
3,C1-O2-C3-O4 -3°; O2-C3-C5-C6 137°; C6-C7-O8-C9 -177°; C10-C11-C12-N13 -47°; C12-N13-C14-C15 -75°,0.22
4,C1-O2-C3-O4 2°; O2-C3-C5-C6 -148°; C6-C7-O8-C9 -1°; C10-C11-C12-N13 -54°; C12-N13-C14-C15 -42°,0.73

COC(=O)c1cc(OC)ccc1Nc1ccnnc1:

conformer,shape,energy above the lowest (kcal/mol)
1,C1-O2-C3-O4 -1°; O2-C3-C5-C6 -11°; C6-C7-O8-C9 0°; C11-C12-N13-C14 39°; C12-N13-C14-C15 8°; hydrogen bond N13-H···O4 1.88 Å,0.00
2,C1-O2-C3-O4 0°; O2-C3-C5-C6 -11°; C6-C7-O8-C9 0°; C11-C12-N13-C14 35°; C12-N13-C14-C15 -168°; hydrogen bond N13-H···O4 1.87 Å,0.52
3,C1-O2-C3-O4 -1°; O2-C3-C5-C6 -13°; C6-C7-O8-C9 -178°; C11-C12-N13-C14 39°; C12-N13-C14-C15 6°; hydrogen bond N13-H···O4 1.88 Å,0.62
4,C1-O2-C3-O4 0°; O2-C3-C5-C6 10°; C6-C7-O8-C9 179°; C11-C12-N13-C14 -35°; C12-N13-C14-C15 -8°; hydrogen bond N13-H···O4 1.87 Å,0.64
5,C1-O2-C3-O4 0°; O2-C3-C5-C6 -12°; C6-C7-O8-C9 -179°; C11-C12-N13-C14 35°; C12-N13-C14-C15 -169°; hydrogen bond N13-H···O4 1.88 Å,1.09